**Bond dissociation enthalpies (computed, isolated molecules, 298.15 K, some bonds left out, ±0.5 kcal/mol)**

**O=C(OCCl)C(O)F**

| bond | radicals formed | bond dissociation enthalpy (kcal/mol) |
| --- | --- | --- |
| C-Cl | [CH2]OC(=O)C(O)F + [Cl] (chlorine atom) | 82.1 |
| C-C | O=[C]OCCl + O[CH]F | 90.2 |
| C-H | O=C(OCCl)[C](O)F + [H] (hydrogen atom) | 90.4 |
| C-O | O=C([CH]F)OCCl + [OH] (hydroxyl radical) | 96.9 |
| C-O | O=[C]C(O)F + [O]CCl | 97.3 |
| C-H | O=C(O[CH]Cl)C(O)F + [H] (hydrogen atom) | 100.5 |
| C-F | O=C([CH]O)OCCl + [F] (fluorine atom) | 101.1 |
| O-H | [O]C(F)C(=O)OCCl + [H] (hydrogen atom) | 109.0 |

**CC(=O)Nc1cccc(C(C)(C)C)c1**

| bond | radicals formed | bond dissociation enthalpy (kcal/mol) |
| --- | --- | --- |
| C-N | C[C]=O (acetyl radical) + CC(C)(C)c1cccc([NH])c1 | 82.9 |
| C-C | [CH3] (methyl radical) + CC(C)(C)c1cccc(N[C]=O)c1 | 87.7 |
| N-H | CC(=O)[N]c1cccc(C(C)(C)C)c1 + [H] (hydrogen atom) | 95.9 |
| C-H | [CH2]C(=O)Nc1cccc(C(C)(C)C)c1 + [H] (hydrogen atom) | 97.8 |
| C-C | CC(=O)Nc1c[c]ccc1 + C[C](C)C (tert-butyl radical) | 98.7 |
| C-H | [CH2]C(C)(C)c1cccc(NC(C)=O)c1 + [H] (hydrogen atom) | 102.4 |
| C-N | CC([NH])=O + CC(C)(C)c1c[c]ccc1 | 109.8 |
| C-H | CC(=O)Nc1[c]c(C(C)(C)C)ccc1 + [H] (hydrogen atom) | 111.7 |
| C-H | CC(=O)Nc1cc[c]c(C(C)(C)C)c1 + [H] (hydrogen atom) | 112.1 |
| C-H | CC(=O)Nc1c[c]cc(C(C)(C)C)c1 + [H] (hydrogen atom) | 112.5 |
| C-H | CC(=O)Nc1[c]ccc(C(C)(C)C)c1 + [H] (hydrogen atom) | 113.2 |

**CC(=O)NCN=CCCl**

| bond | radicals formed | bond dissociation enthalpy (kcal/mol) |
| --- | --- | --- |
| C-N | [CH2]NC(C)=O + [N]=CCCl | 71.9 |
| C-Cl | [CH2]C=NCNC(C)=O + [Cl] (chlorine atom) | 72.4 |
| C-H | CC(=O)N[CH]N=CCCl + [H] (hydrogen atom) | 78.7 |
| C-N | CC([NH])=O + [CH2]N=CCCl | 85.2 |
| C-H | CC(=O)NCN=C[CH]Cl + [H] (hydrogen atom) | 88.3 |
| C-C | [CH3] (methyl radical) + O=[C]NCN=CCCl | 89.0 |
| C-C | [CH]=NCNC(C)=O + [CH2]Cl | 89.8 |
| C-N | C[C]=O (acetyl radical) + [NH]CN=CCCl | 96.7 |
| C-H | [CH2]C(=O)NCN=CCCl + [H] (hydrogen atom) | 99.0 |
| C-H | CC(=O)NCN=[C]CCl + [H] (hydrogen atom) | 100.6 |
| N-H | CC(=O)[N]CN=CCCl + [H] (hydrogen atom) | 109.1 |

**FC(F)C1CCC(S)C1**

| bond | radicals formed | bond dissociation enthalpy (kcal/mol) |
| --- | --- | --- |
| C-S | FC(F)C1C[CH]CC1 + [SH] (sulfanyl radical) | 72.0 |
| S-H | FC(F)C1CCC([S])C1 + [H] (hydrogen atom) | 87.4 |
| C-H | FC(F)C1CC[C](S)C1 + [H] (hydrogen atom) | 91.7 |
| C-C | F[CH]F + SC1C[CH]CC1 | 93.1 |
| C-H | FC(F)C1C[CH]C(S)C1 + [H] (hydrogen atom) | 96.9 |
| C-H | FC(F)C1[CH]C(S)CC1 + [H] (hydrogen atom) | 97.2 |
| C-H | FC(F)[C]1CCC(S)C1 + [H] (hydrogen atom) | 97.5 |
| C-H | FC(F)C1[CH]CC(S)C1 + [H] (hydrogen atom) | 97.9 |
| C-H | F[C](F)C1CCC(S)C1 + [H] (hydrogen atom) | 101.4 |
| C-F | [F] (fluorine atom) + F[CH]C1CCC(S)C1 | 121.7 |

**NC=CC=Cc1ccco1**

| bond | radicals formed | bond dissociation enthalpy (kcal/mol) |
| --- | --- | --- |
| N-H | [NH]C=CC=Cc1ccco1 + [H] (hydrogen atom) | 77.4 |
| C-H | NC=[C]C=Cc1ccco1 + [H] (hydrogen atom) | 99.9 |
| C-H | NC=C[C]=Cc1ccco1 + [H] (hydrogen atom) | 101.7 |
| C-N | [NH2] (amino radical) + [CH]=CC=Cc1ccco1 | 104.2 |
| C-H | NC=CC=[C]c1ccco1 + [H] (hydrogen atom) | 106.4 |
| C-H | N[C]=CC=Cc1ccco1 + [H] (hydrogen atom) | 107.5 |
| C-H | NC=CC=Cc1cc[c]o1 + [H] (hydrogen atom) | 119.6 |
| C-H | NC=CC=Cc1c[c]co1 + [H] (hydrogen atom) | 119.7 |
| C-H | NC=CC=Cc1[c]cco1 + [H] (hydrogen atom) | 119.9 |
| C-C | [CH]=CN + [CH]=Cc1ccco1 | 121.0 |
| C-C | [CH]=CC=CN + [c]1ccco1 | 128.5 |

**CC(=O)NN1CC(F)CC1=O**

| bond | radicals formed | bond dissociation enthalpy (kcal/mol) |
| --- | --- | --- |
| C-N | C[C]=O (acetyl radical) + [NH]N1CC(F)CC1=O | 75.7 |
| N-N | CC([NH])=O + O=C1CC(F)C[N]1 | 82.8 |
| C-C | [CH3] (methyl radical) + O=[C]NN1CC(F)CC1=O | 90.7 |
| N-H | CC(=O)[N]N1CC(F)CC1=O + [H] (hydrogen atom) | 91.6 |
| C-H | CC(=O)NN1[CH]C(F)CC1=O + [H] (hydrogen atom) | 95.3 |
| C-H | CC(=O)NN1CC(F)[CH]C1=O + [H] (hydrogen atom) | 98.2 |
| C-H | [CH2]C(=O)NN1CC(F)CC1=O + [H] (hydrogen atom) | 98.8 |
| C-H | CC(=O)NN1C[C](F)CC1=O + [H] (hydrogen atom) | 100.9 |
| C-F | CC(=O)NN1C[CH]CC1=O + [F] (fluorine atom) | 112.8 |

**C=CC=C(C(=O)N(C)C)c1ccc([N+](=O)[O-])cc1**

| bond | radicals formed | bond dissociation enthalpy (kcal/mol) |
| --- | --- | --- |
| C-N | C=CC=C(C(=O)N(C)C)c1cc[c]cc1 + O=[N+][O-] | 73.9 |
| C-N | C=CC=C(C(=O)[N]C)c1ccc([N+](=O)[O-])cc1 + [CH3] (methyl radical) | 88.2 |
| C-C | C=CC=[C]c1ccc([N+](=O)[O-])cc1 + CN(C)[C]=O | 88.5 |
| C-N | C=CC=C([C]=O)c1ccc([N+](=O)[O-])cc1 + C[N]C | 90.0 |
| C-H | [CH2]N(C)C(=O)C(=CC=C)c1ccc([N+](=O)[O-])cc1 + [H] (hydrogen atom) | 93.6 |
| C-H | C=[C]C=C(C(=O)N(C)C)c1ccc([N+](=O)[O-])cc1 + [H] (hydrogen atom) | 96.1 |
| C-H | C=C[C]=C(C(=O)N(C)C)c1ccc([N+](=O)[O-])cc1 + [H] (hydrogen atom) | 102.6 |
| C-H | [CH]=CC=C(C(=O)N(C)C)c1ccc([N+](=O)[O-])cc1 + [H] (hydrogen atom) | 112.0 |
| C-H | C=CC=C(C(=O)N(C)C)c1[c]cc([N+](=O)[O-])cc1 + [H] (hydrogen atom) | 112.7 |
| C-C | C=CC=[C]C(=O)N(C)C + O=[N+]([O-])c1cc[c]cc1 | 113.5 |
| C-H | C=CC=C(C(=O)N(C)C)c1c[c]c([N+](=O)[O-])cc1 + [H] (hydrogen atom) | 115.4 |
| C-C | [CH]=C (vinyl radical) + [CH]=C(C(=O)N(C)C)c1ccc([N+](=O)[O-])cc1 | 117.4 |

**OCC(Br)c1ccc(Cl)cc1**

| bond | radicals formed | bond dissociation enthalpy (kcal/mol) |
| --- | --- | --- |
| C-Br | OC[CH]c1ccc(Cl)cc1 + [Br] (bromine atom) | 60.7 |
| C-C | [CH2]O + Clc1ccc([CH]Br)cc1 | 76.3 |
| C-H | OC[C](Br)c1ccc(Cl)cc1 + [H] (hydrogen atom) | 89.8 |
| C-O | [OH] (hydroxyl radical) + [CH2]C(Br)c1ccc(Cl)cc1 | 93.5 |
| C-Cl | OCC(Br)c1cc[c]cc1 + [Cl] (chlorine atom) | 97.0 |
| C-C | OC[CH]Br + Clc1cc[c]cc1 | 103.8 |
| O-H | [O]CC(Br)c1ccc(Cl)cc1 + [H] (hydrogen atom) | 107.3 |
| C-H | OCC(Br)c1[c]cc(Cl)cc1 + [H] (hydrogen atom) | 113.3 |
| C-H | OCC(Br)c1c[c]c(Cl)cc1 + [H] (hydrogen atom) | 114.7 |